**Conformers (computed, gas phase, atoms numbered as in the SMILES, hydrogens last, from a machine-learned potential, ±0.1 kcal/mol)**

CO[C@](NNC(F)(F)F)(c1c[nH]nc1O)N(CN)COCCO

conformer	shape	ΔE (kcal/mol)
1	C1-O2-C3-N4 -57°; O2-C3-N4-N5 -56°; C3-N4-N5-C6 160°; N4-N5-C6-F7 54°; O2-C3-C10-C11 -10°; hydrogen bond O23-H···N18 1.95 Å	0.00
2	C1-O2-C3-N4 45°; O2-C3-N4-N5 62°; C3-N4-N5-C6 110°; N4-N5-C6-F7 -78°; O2-C3-C10-C11 -30°; hydrogen bond O23-H···N18 1.88 Å	2.30
3	C1-O2-C3-N4 55°; O2-C3-N4-N5 172°; C3-N4-N5-C6 164°; N4-N5-C6-F7 52°; O2-C3-C10-C11 142°; hydrogen bond O15-H···O2 2.01 Å; hydrogen bond O23-H···O20 2.18 Å	3.29
4	C1-O2-C3-N4 52°; O2-C3-N4-N5 -84°; C3-N4-N5-C6 153°; N4-N5-C6-F7 173°; O2-C3-C10-C11 -20°	4.77
5	C1-O2-C3-N4 52°; O2-C3-N4-N5 47°; C3-N4-N5-C6 143°; N4-N5-C6-F7 55°; O2-C3-C10-C11 -27°; hydrogen bond O23-H···N16 1.98 Å	6.18

CO[C@H](NN/C=N\O)c1ccnn1C(F)(F)F

conformer	shape	ΔE (kcal/mol)
1	C1-O2-C3-N4 -156°; O2-C3-N4-N5 66°; C3-N4-N5-C6 -88°; N4-N5-C6-N7 -157°; C6-N7-O8-H25 178°	0.00
2	C1-O2-C3-N4 -164°; O2-C3-N4-N5 66°; C3-N4-N5-C6 -89°; N4-N5-C6-N7 -156°; C6-N7-O8-H25 177°	1.27
3	C1-O2-C3-N4 -165°; O2-C3-N4-N5 -70°; C3-N4-N5-C6 89°; N4-N5-C6-N7 -158°; C6-N7-O8-H25 -179°	1.81
4	C1-O2-C3-N4 -64°; O2-C3-N4-N5 -71°; C3-N4-N5-C6 -95°; N4-N5-C6-N7 -158°; C6-N7-O8-H25 177°	2.46
5	C1-O2-C3-N4 67°; O2-C3-N4-N5 68°; C3-N4-N5-C6 -85°; N4-N5-C6-N7 -155°; C6-N7-O8-H25 178°	2.53

CO[C@H](NO)[C@H]1C[C@@H](C)[C@](F)(COc2ccncn2)C[C@H]1C(F)F

conformer	shape	ΔE (kcal/mol)
1	C1-O2-C3-N4 -73°; O2-C3-N4-O5 -80°; C3-N4-O5-H30 113°; O2-C3-C6-C7 175°; C8-C10-C12-O13 73°; C3 on C6 equatorial; C9 on C8 equatorial; F11 on C10 axial; C12 on C10 equatorial; C22 on C21 axial	0.00
2	C1-O2-C3-N4 -86°; O2-C3-N4-O5 72°; C3-N4-O5-H30 126°; O2-C3-C6-C7 -177°; C8-C10-C12-O13 71°; C3 on C6 equatorial; C9 on C8 equatorial; F11 on C10 axial; C12 on C10 equatorial; C22 on C21 axial	0.48
3	C1-O2-C3-N4 -77°; O2-C3-N4-O5 -53°; C3-N4-O5-H30 43°; O2-C3-C6-C7 164°; C8-C10-C12-O13 -74°; hydrogen bond O5-H···O2 2.18 Å	2.26
4	C1-O2-C3-N4 -144°; O2-C3-N4-O5 63°; C3-N4-O5-H30 131°; O2-C3-C6-C7 69°; C8-C10-C12-O13 -58°; C3 on C6 equatorial; C9 on C8 equatorial; F11 on C10 axial; C12 on C10 equatorial; C22 on C21 axial	3.00
5	C1-O2-C3-N4 -72°; O2-C3-N4-O5 158°; C3-N4-O5-H30 -123°; O2-C3-C6-C7 165°; C8-C10-C12-O13 -68°	3.81

CO[C@H](NO)[C@H]1C[C@@H](C)[C@](F)(COc2ccncn2)C[C@@H]1C(F)F

conformer	shape	ΔE (kcal/mol)
1	C1-O2-C3-N4 -103°; O2-C3-N4-O5 76°; C3-N4-O5-H30 -122°; O2-C3-C6-C7 -79°; C8-C10-C12-O13 -58°; C3 on C6 equatorial; C9 on C8 equatorial; F11 on C10 axial; C12 on C10 equatorial; C22 on C21 equatorial	0.00
2	C1-O2-C3-N4 -106°; O2-C3-N4-O5 69°; C3-N4-O5-H30 -119°; O2-C3-C6-C7 54°; C8-C10-C12-O13 -175°; C3 on C6 equatorial; C9 on C8 equatorial; F11 on C10 axial; C12 on C10 equatorial; C22 on C21 equatorial	3.15
3	C1-O2-C3-N4 -76°; O2-C3-N4-O5 -52°; C3-N4-O5-H30 42°; O2-C3-C6-C7 45°; C8-C10-C12-O13 67°; C3 on C6 equatorial; C9 on C8 equatorial; F11 on C10 axial; C12 on C10 equatorial; C22 on C21 equatorial; hydrogen bond O5-H···O2 2.22 Å	3.42
4	C1-O2-C3-N4 -105°; O2-C3-N4-O5 66°; C3-N4-O5-H30 -114°; O2-C3-C6-C7 171°; C8-C10-C12-O13 -173°; C3 on C6 equatorial; C9 on C8 equatorial; F11 on C10 axial; C12 on C10 equatorial; C22 on C21 equatorial	3.83
5	C1-O2-C3-N4 -67°; O2-C3-N4-O5 -79°; C3-N4-O5-H30 113°; O2-C3-C6-C7 173°; C8-C10-C12-O13 179°	4.36

CO[C@H](NO)[C@H]1C[C@@H](C)[C@@](F)(COc2ccncn2)C[C@H]1C(F)F

conformer	shape	ΔE (kcal/mol)
1	C1-O2-C3-N4 -113°; O2-C3-N4-O5 55°; C3-N4-O5-H30 -53°; O2-C3-C6-C7 173°; C8-C10-C12-O13 169°; C3 on C6 equatorial; C9 on C8 equatorial; F11 on C10 equatorial; C12 on C10 axial; C22 on C21 axial	0.00
2	C1-O2-C3-N4 -160°; O2-C3-N4-O5 62°; C3-N4-O5-H30 -49°; O2-C3-C6-C7 48°; C8-C10-C12-O13 -175°; C3 on C6 axial; C9 on C8 axial; F11 on C10 axial; C12 on C10 equatorial; C22 on C21 equatorial; hydrogen bond O5-H···O2 2.20 Å	0.54
3	C1-O2-C3-N4 -85°; O2-C3-N4-O5 69°; C3-N4-O5-H30 126°; O2-C3-C6-C7 175°; C8-C10-C12-O13 -68°; C3 on C6 equatorial; C9 on C8 equatorial; F11 on C10 equatorial; C12 on C10 axial; C22 on C21 axial	0.93
4	C1-O2-C3-N4 -69°; O2-C3-N4-O5 86°; C3-N4-O5-H30 112°; O2-C3-C6-C7 54°; C8-C10-C12-O13 -175°; C3 on C6 axial; C9 on C8 axial; F11 on C10 axial; C12 on C10 equatorial; C22 on C21 equatorial	1.40
5	C1-O2-C3-N4 -82°; O2-C3-N4-O5 71°; C3-N4-O5-H30 125°; O2-C3-C6-C7 174°; C8-C10-C12-O13 -174°	2.44

CO[C@H](NO)OC(=O)[C@H]1OC[C@H](C#N)[C@H](Br)[C@@H]1[N+](=O)[O-]

conformer	shape	ΔE (kcal/mol)
1	C1-O2-C3-N4 -172°; O2-C3-N4-O5 -175°; C3-N4-O5-H26 -122°; O2-C3-O6-C7 -116°; C3-O6-C7-O8 3°; C7 on C9 equatorial; C13 on C12 equatorial; Br16 on C15 axial; N18 on C17 equatorial	0.00
2	C1-O2-C3-N4 -173°; O2-C3-N4-O5 162°; C3-N4-O5-H26 117°; O2-C3-O6-C7 -105°; C3-O6-C7-O8 2°; C7 on C9 equatorial; C13 on C12 equatorial; Br16 on C15 axial; N18 on C17 equatorial	0.55
3	C1-O2-C3-N4 67°; O2-C3-N4-O5 165°; C3-N4-O5-H26 114°; O2-C3-O6-C7 -83°; C3-O6-C7-O8 -1°; C7 on C9 equatorial; C13 on C12 equatorial; Br16 on C15 axial; N18 on C17 equatorial	1.20
4	C1-O2-C3-N4 -117°; O2-C3-N4-O5 62°; C3-N4-O5-H26 126°; O2-C3-O6-C7 -76°; C3-O6-C7-O8 -3°; C7 on C9 equatorial; C13 on C12 equatorial; Br16 on C15 axial; N18 on C17 equatorial	2.08
5	C1-O2-C3-N4 63°; O2-C3-N4-O5 165°; C3-N4-O5-H26 118°; O2-C3-O6-C7 -92°; C3-O6-C7-O8 6°; C7 on C9 equatorial; C13 on C12 equatorial; Br16 on C15 axial; N18 on C17 equatorial	2.51